## Electron affinities of radicals, computed (isolated molecules, 298.15 K, machine-learned potential, ±0.6 kcal/mol)

| radical | anion | electron affinity (kcal/mol) |
| --- | --- | --- |
| [CH2]C(=O)NCCC#N | [CH2-]C(=O)NCCC#N | 44.4 |
| CC(=O)NC[CH]C#N | CC(=O)NC[CH-]C#N | 45.3 |
| C#CCC=Cc1cccc(CC([CH2])=O)c1 | C#CCC=Cc1cccc(CC([CH2-])=O)c1 | 47.8 |
| [CH2]C(=O)NC1CCC(=O)C(C#N)C1 | [CH2-]C(=O)NC1CCC(=O)C(C#N)C1 | 48.1 |
| C#CCC=Cc1cccc([CH]C(C)=O)c1 | C#CCC=Cc1cccc([CH-]C(C)=O)c1 | 50.2 |
| CC(C)(C)C1NC(=O)[C]1B(O)O | CC(C)(C)C1NC(=O)[C-]1B(O)O | 56.0 |
| C1=CN=C(C=CC2CCCCC2)[N]1 | C(=CC1CCCCC1)c1ncc[n-]1 | 57.5 |
| CC(=O)NC1C[CH]C(=O)C(C#N)C1 | CC(=O)NC1C[CH-]C(=O)C(C#N)C1 | 61.0 |
| CC(=O)NC1CCC(=O)[C](C#N)C1 | CC(=O)NC1CCC(=O)[C-](C#N)C1 | 68.8 |
| CC(C)(C)C1[N]C(=O)C1B(O)O | CC(C)(C)C1[N-]C(=O)C1B(O)O | 72.1 |
| CC(=O)[N]CCC#N | CC(=O)[N-]CCC#N | 74.7 |
| CC(C)(C)C1NC(=O)C1B([O])O | CC(C)(C)C1NC(=O)C1B([O-])O | 76.5 |
| CC(=O)[N]C1CCC(=O)C(C#N)C1 | CC(=O)[N-]C1CCC(=O)C(C#N)C1 | 77.1 |
| [C]#CCC=Cc1cccc(CC(C)=O)c1 | [C-]#CCC=Cc1cccc(CC(C)=O)c1 | 77.9 |